**Conformers of C=C[C@H](OC/C=C/C(=C)C)[N+](=O)[O-], computed (gas phase, atoms numbered as in the SMILES, hydrogens last, ±0.004 eV)**

| conformer | shape | energy above the lowest (eV) |
| --- | --- | --- |
| 1 | C1-C2-C3-O4 -4°; C2-C3-O4-C5 156°; C3-O4-C5-C6 65°; O4-C5-C6-C7 -116°; C6-C7-C8-C9 178° | 0.000 |
| 2 | C1-C2-C3-O4 -138°; C2-C3-O4-C5 174°; C3-O4-C5-C6 -67°; O4-C5-C6-C7 114°; C6-C7-C8-C9 179° | 0.003 |
| 3 | C1-C2-C3-O4 -5°; C2-C3-O4-C5 167°; C3-O4-C5-C6 178°; O4-C5-C6-C7 122°; C6-C7-C8-C9 -180° | 0.024 |
| 4 | C1-C2-C3-O4 -135°; C2-C3-O4-C5 169°; C3-O4-C5-C6 -77°; O4-C5-C6-C7 -10°; C6-C7-C8-C9 180° | 0.044 |
| 5 | C1-C2-C3-O4 -137°; C2-C3-O4-C5 173°; C3-O4-C5-C6 179°; O4-C5-C6-C7 123°; C6-C7-C8-C9 -180° | 0.047 |